## Geometry, calculated (isolated molecules, Å, at the energy minimum)

### C(=N/[C@@]12CCSC[C@@H]1OC[C@H]1CNCC[C@H]12)/C1CCCCC1, C18H30N2OS

Rotational constants (GHz): 0.307, 0.241, 0.168

52
C(=N/[C@@]12CCSC[C@@H]1OC[C@H]1CNCC[C@H]12)/C1CCCCC1
H -0.992 0.978 1.991
H -1.611 -2.803 -1.369
H 3.617 -0.198 3.190
C -0.820 -0.616 -3.007
H 1.177 2.851 0.512
H -0.663 2.773 -2.737
C 2.249 0.818 1.868
C 0.799 1.882 0.170
H 3.638 -1.103 -0.484
H 1.393 0.696 2.535
C -1.314 0.003 1.624
H 0.708 0.110 -1.759
C -3.422 -1.826 0.853
H -2.156 2.625 -3.671
H -2.609 2.285 -1.289
H -1.840 -0.997 -2.990
C -2.123 1.483 -1.845
H -2.125 -2.600 2.223
C -0.299 -0.275 -1.617
H -4.334 -1.225 0.915
H -3.146 0.074 2.747
H 3.431 1.938 -0.344
H -2.850 0.810 0.410
C 1.786 0.770 0.407
S -0.690 0.801 -4.120
C -2.507 -1.206 -0.211
H -2.896 0.782 -2.163
H -0.179 -1.386 -3.436
C 3.001 0.946 -0.515
O -0.131 -1.452 -0.837
H -3.110 -1.059 -1.111
H -0.430 -0.633 1.548
H -1.095 -2.769 0.314
C 4.495 -0.106 1.217
H 5.219 -0.900 1.402
C 4.056 -0.121 -0.243
H 1.334 -0.204 0.223
C -1.439 2.082 -3.059
C 3.297 -0.253 2.148
C -1.138 0.807 -0.870
H 2.848 -1.240 2.005
H 2.675 1.806 2.073
H 4.914 0.029 -0.900
H 5.000 0.841 1.430
C -1.984 0.155 0.259
C -1.340 -2.140 -0.542
N -0.372 1.933 -0.325
N -2.850 -1.895 2.188
H -3.722 -2.831 0.551
H 2.690 0.915 -1.561
C -2.303 -0.611 2.612
H -1.838 -0.742 3.588

### C(=N/[C@@]12CCSC[C@H]1OC[C@H]1CNCC[C@H]12)/C1CCCCC1, C18H30N2OS

Rotational constants (GHz): 0.306, 0.244, 0.166

52
C(=N/[C@@]12CCSC[C@H]1OC[C@H]1CNCC[C@H]12)/C1CCCCC1
H 2.905 -0.839 -4.241
C 2.532 0.676 -2.766
H 0.588 0.102 -3.500
H -2.393 -1.268 2.728
C -0.999 1.485 2.293
H -3.319 -1.361 1.218
C -1.996 -3.015 1.523
H -1.296 0.951 3.200
C -1.317 -0.645 0.946
H -1.778 3.794 -0.729
H -0.212 -0.822 2.754
H 0.537 1.280 -2.199
C 3.066 -1.732 -2.296
H -1.049 -1.366 -2.367
H -2.007 -3.287 0.468
H -3.027 3.161 0.331
H -2.723 -3.639 2.041
H 1.448 -2.856 -1.411
C 0.021 -0.851 1.684
H 3.558 -2.628 -2.678
C -1.949 3.161 0.142
H -0.428 1.734 -0.393
S -0.396 -3.469 2.245
C -2.342 -1.540 1.671
H 0.996 1.370 3.118
H -0.331 3.954 1.082
C 3.276 -0.563 -3.250
H 2.969 1.015 -1.822
H 1.287 -0.464 -0.590
H -2.465 2.968 2.798
C 1.051 0.383 -2.547
C 0.642 -2.211 1.456
H 0.920 2.218 1.568
N -1.460 -1.029 -0.461
C 0.523 1.372 2.130
H 1.123 -2.291 -3.036
H 4.340 -0.348 -3.358
H -0.835 3.405 3.284
H -2.799 0.881 1.303
H 0.772 -2.444 0.405
H -2.032 1.332 -0.993
C -1.490 1.732 -0.136
H 3.527 -1.501 -1.331
H 2.648 1.492 -3.482
C -1.419 2.949 2.481
C -1.723 0.858 1.095
C -0.612 -1.061 -1.408
H 1.611 -2.262 1.950
C 1.581 -2.006 -2.083
N -1.305 3.781 1.294
O 0.925 0.208 1.410
C 0.858 -0.764 -1.544

### C(=N\[C@@]12CCSC[C@@H]1OC[C@@H]1CNCC[C@H]12)/C1CCCCC1, C18H30N2OS

Rotational constants (GHz): 0.334, 0.173, 0.130

52
C(=N\[C@@]12CCSC[C@@H]1OC[C@@H]1CNCC[C@H]12)/C1CCCCC1
C -1.839 -0.994 -2.504
H -2.737 -0.439 -2.210
C 3.278 0.947 1.858
C 1.293 3.277 -1.130
H 4.370 2.291 -0.289
H -3.209 -2.321 -0.480
C -2.643 -3.770 -1.966
H -1.384 1.941 3.892
C 2.626 1.306 0.516
H -1.103 -0.258 -2.836
N 2.680 2.885 -1.351
H -1.568 0.070 2.211
H -3.372 -4.506 -1.624
H -0.043 -1.733 3.034
C -3.178 -3.015 -3.177
C 0.524 2.081 -0.592
C 3.319 2.516 -0.098
O 2.326 0.577 2.842
H -2.591 -1.396 -4.485
H -1.343 1.657 1.492
H -1.272 -2.440 -3.986
H 3.283 3.335 0.640
H 0.312 2.131 3.430
C 0.399 0.385 1.342
H 0.571 1.283 -1.332
S -0.119 0.092 4.619
H 2.710 0.470 -0.182
H 1.068 2.415 1.447
C -0.521 1.431 3.467
C -0.850 0.883 2.085
H 1.414 -1.607 4.026
C -2.295 -2.814 -0.830
H -3.394 -3.708 -3.990
H -1.906 -0.256 0.216
H -1.884 -3.363 0.020
C 1.385 -0.330 2.308
C -1.025 -0.783 -0.170
H -0.527 2.347 -0.452
N 0.146 -0.587 0.275
H 1.210 4.114 -0.418
H 1.906 -1.089 1.710
H -0.350 -2.221 -1.546
H 3.800 1.809 2.274
C 1.141 1.598 0.718
H 0.867 3.603 -2.079
H 4.002 0.136 1.726
H -4.124 -2.533 -2.910
C 0.688 -1.038 3.450
C -1.298 -1.744 -1.282
H -1.745 -4.324 -2.255
C -2.187 -1.952 -3.638
H 3.188 3.643 -1.785

### C[C@@H](COC(=O)ONc1cnon1)[C@H]1C[C@@H]2CCN[C@@H]2O1, C12H18N4O5

Rotational constants (GHz): 0.408, 0.304, 0.206

39
C[C@@H](COC(=O)ONc1cnon1)[C@H]1C[C@@H]2CCN[C@@H]2O1
N -1.812 -1.930 -2.816
O -2.858 -1.735 0.462
H 2.499 1.712 0.997
O -2.029 -0.581 2.068
N -3.225 -1.779 -0.916
H -1.686 0.603 3.659
H 1.756 1.683 3.299
H 1.722 0.431 -3.463
N -0.469 -3.638 -2.179
H 2.512 -0.001 1.447
H -1.271 -3.915 -0.280
C 2.053 0.741 0.791
O 0.136 -0.428 0.249
C 2.194 0.340 -0.680
H 0.850 1.963 -3.298
O -0.777 -2.765 -3.185
H -0.480 -0.016 -2.513
H 0.364 2.687 2.896
H -3.407 -0.816 -1.197
H 0.323 1.646 4.320
H 0.084 1.611 0.558
C 0.849 -0.371 -0.980
C -2.513 -0.478 0.848
C -1.294 -3.379 -1.211
C 2.245 1.517 -1.666
C 0.541 0.717 1.001
O -2.694 0.506 0.188
H -1.856 1.482 2.123
H 1.897 2.428 -1.178
H 3.246 1.697 -2.053
H 0.455 -0.378 2.823
N 0.203 0.478 -1.956
C 0.091 0.581 2.446
C 0.669 1.715 3.289
H 3.032 -0.336 -0.836
C -1.421 0.608 2.605
H 0.958 -1.409 -1.304
C -2.138 -2.308 -1.615
C 1.250 1.115 -2.745

### NCCC(=O)[C@@H]1C[C@@]2(F)O[C@H]2S1, C7H10FNO2S

Rotational constants (GHz): 2.045, 0.419, 0.372

22
NCCC(=O)[C@@H]1C[C@@]2(F)O[C@H]2S1
H 0.361 2.851 -2.596
H -0.454 -2.279 0.409
H 1.586 1.492 -4.001
O -0.001 -0.799 -1.412
C 0.313 1.776 -2.429
H 0.957 0.217 1.394
H -0.636 1.420 -2.841
H 1.075 -2.160 1.294
C -0.698 -1.918 2.482
H -0.457 2.098 -0.430
H 1.277 1.846 -0.505
S -1.408 0.518 1.636
O -0.338 -1.099 3.556
C 0.106 -0.258 0.909
F -1.013 -3.182 2.813
C 0.068 -1.754 1.208
H 1.351 0.163 -3.096
H -2.479 -0.891 3.359
C 0.325 1.521 -0.934
C -1.553 -0.795 2.813
N 1.485 1.165 -3.051
C 0.132 0.068 -0.578

### C[Si](C)(C)BCC1CC1, C7H17BSi

Rotational constants (GHz): 2.377, 0.565, 0.558

26
C[Si](C)(C)BCC1CC1
H -2.686 1.812 2.211
H 3.003 -0.910 -3.237
H -0.644 -1.612 -0.969
C -1.260 -1.102 2.223
H -2.940 1.186 0.584
H -0.415 -1.773 2.388
H 0.602 1.225 -0.899
H 0.827 2.320 2.255
B 0.195 0.254 -0.322
H 0.872 -1.777 -0.184
H -1.970 -1.619 1.576
H 0.771 -0.663 -4.389
Si -0.703 0.522 1.466
C 1.037 -1.343 -2.286
H 2.475 0.316 -1.996
H -1.747 -0.939 3.186
H 1.101 -2.367 -2.631
H 1.386 0.744 2.813
H 0.027 1.528 3.614
C 0.363 -1.166 -0.946
C 0.859 -0.319 -3.370
C -2.201 1.633 1.250
C 2.189 -0.467 -2.683
H -1.917 2.600 0.832
H 0.279 0.560 -3.130
C 0.498 1.356 2.645